**Computed geometry (isolated molecules, Å, at the energy minimum)**

**C1COC[C@H](CS[C@@H]2CCCNC2)C1, C11H21NOS**

Rotational constants (GHz): 1.147, 0.283, 0.272

35
C1COC[C@H](CS[C@@H]2CCCNC2)C1
H -1.267 -3.007 -0.348
H -4.520 -1.725 1.631
H 2.616 -0.109 -1.696
C -1.551 -2.544 0.596
H 0.306 1.223 -0.227
N 1.995 3.125 -1.323
H 1.957 3.214 -3.399
C -2.815 -0.448 2.046
H 3.232 2.221 -2.711
H 0.270 1.506 -2.818
H 0.934 -2.193 1.702
H -3.229 -2.497 2.570
H -0.824 0.403 2.218
C -0.786 -1.243 0.818
C 1.328 1.227 -2.802
C -3.441 -1.798 1.749
C 0.707 -1.540 0.856
H -1.002 -1.181 2.948
H 0.937 -0.629 -1.762
H 3.268 1.907 -0.231
S 1.784 -0.108 1.107
H 1.058 3.504 -1.262
H -1.315 -3.246 1.409
C 2.174 2.483 -2.621
O -2.948 -2.339 0.534
C 1.357 0.929 -0.317
C 2.213 2.196 -0.223
H -3.199 -0.066 2.993
H 2.023 2.710 0.719
H -3.111 0.254 1.263
C -1.296 -0.570 2.087
H 1.015 -2.067 -0.048
C 1.582 0.246 -1.660
H -1.005 -0.594 -0.037
H 1.550 0.756 -3.761

**O=C[C@H]1C[C@H](CCO)C[C@H]2c3nn(C(F)(F)F)nc3SCS[C@@H]2C1, C14H18F3N3O2S2**

Rotational constants (GHz): 0.347, 0.115, 0.103

42
O=C[C@H]1C[C@H](CCO)C[C@H]2c3nn(C(F)(F)F)nc3SCS[C@@H]2C1
H -2.768 -0.680 -1.865
C -3.051 -1.664 0.636
C -1.452 0.620 -0.762
C -2.045 1.769 -1.579
C 5.531 0.792 -0.700
H 0.222 1.679 0.053
H -1.890 0.687 0.236
H -0.008 -2.877 -0.229
H -3.877 2.739 -2.111
H -3.110 -2.414 1.446
N 4.034 1.010 1.180
O -3.879 -0.787 0.572
H 0.986 -1.062 -0.986
N 4.297 0.514 -0.026
H -1.074 -1.019 -2.127
C 1.512 -0.549 3.393
F 5.831 -0.214 -1.498
H -0.946 -2.951 1.244
H 2.328 -0.855 4.045
H -1.720 1.676 -2.622
H -1.637 2.710 -1.201
C 2.261 0.096 0.165
C 0.183 -1.135 0.997
O -4.060 2.038 -0.227
C -3.562 1.866 -1.540
F 5.436 1.893 -1.436
S 1.356 -1.870 2.182
C -1.805 -0.748 -1.359
C 0.056 0.846 -0.633
H -4.129 1.164 0.167
F 6.487 0.960 0.187
C 0.877 -0.362 -0.154
S 1.823 1.134 2.753
H 0.600 -0.453 3.980
H 0.461 1.150 -1.603
H -4.023 0.992 -2.010
C -0.651 -2.288 0.428
H -2.235 -2.789 -0.873
C -1.918 -1.881 -0.341
H -0.446 -0.457 1.578
N 3.265 -0.024 -0.688
C 2.742 0.743 1.329

**O=C[C@H]1C[C@H](CCO)C[C@@H]2c3nn(C(F)(F)F)nc3SCS[C@@H]2C1, C14H18F3N3O2S2**

Rotational constants (GHz): 0.278, 0.120, 0.111

42
O=C[C@H]1C[C@H](CCO)C[C@@H]2c3nn(C(F)(F)F)nc3SCS[C@@H]2C1
H -0.385 -1.621 -1.963
H -1.242 0.337 -1.101
H 0.206 2.446 3.094
H 0.084 0.959 -4.652
H 0.805 0.032 2.571
H 0.312 1.093 -0.854
H 3.067 -0.464 1.757
H -0.614 1.389 -3.086
C 0.817 -0.223 -3.022
C 1.564 -1.687 -1.124
S -1.175 3.117 1.254
H 1.182 -0.988 -3.712
C -1.941 1.594 1.620
N -2.432 -0.564 1.813
H -0.345 -1.340 0.797
C -0.257 -0.253 0.720
H 1.957 -1.796 1.538
C 0.391 -0.895 -1.714
H 2.668 0.124 -0.725
H 1.647 0.465 -2.830
H 2.083 -2.171 -1.959
F -5.539 0.568 2.849
H 4.269 -1.603 -1.509
O 4.624 -1.925 0.441
C -0.288 0.551 -3.708
O -1.367 -0.347 -3.940
C 1.020 0.129 1.504
C -4.519 -0.253 2.984
C 0.405 2.832 2.095
F -4.841 -1.448 2.536
N -3.140 1.552 2.189
C -0.222 0.143 -0.766
N -3.400 0.248 2.241
C -1.494 0.267 1.380
C 3.933 -1.515 -0.458
H -2.067 0.127 -4.390
C 2.199 -0.791 1.185
H 1.194 -2.501 -0.497
F -4.227 -0.353 4.275
H 0.857 3.818 2.192
S 1.638 1.826 1.264
C 2.573 -0.880 -0.291

**FC(F)(F)[C@]1(CCc2csnn2)NCC[C@H]2CCC[C@H]21, C13H18F3N3S**

Rotational constants (GHz): 0.525, 0.186, 0.156

38
FC(F)(F)[C@]1(CCc2csnn2)NCC[C@H]2CCC[C@H]21
C 0.600 2.135 1.002
H -0.515 -3.825 -1.093
C -0.420 0.119 -1.596
C 0.542 -0.561 -0.605
C -0.376 0.975 1.214
H -1.322 -1.239 2.079
S -1.089 5.668 1.582
C -0.630 -2.786 -0.783
N -1.607 4.877 0.188
C -0.127 3.440 1.048
C 0.113 -0.444 0.868
N -1.020 3.742 0.053
F 2.366 -0.002 1.579
F 0.962 -0.649 3.080
H -0.717 0.981 2.252
H -1.484 -2.376 -1.327
H 0.586 4.430 2.878
H 1.530 -0.105 -0.710
H 0.237 0.070 -3.688
H -1.446 -0.020 -1.258
H -0.250 1.192 -1.664
C -0.193 -0.599 -2.945
C -0.038 4.419 2.001
H -1.139 -0.953 -3.351
N -1.021 -1.320 1.118
H 1.784 -1.502 -2.882
C 0.755 -1.777 -2.642
H 0.513 -2.671 -3.216
H 1.384 2.139 1.755
H -1.256 1.141 0.597
H 1.086 2.045 0.029
C 0.631 -2.003 -1.136
H -0.165 -3.284 1.257
H -1.889 -3.178 0.915
C 1.300 -0.790 1.787
H 1.502 -2.523 -0.737
F 1.734 -2.048 1.645
C -0.923 -2.720 0.705